# Geometry (computed, isolated molecules, Å, at the energy minimum)

## NC(=O)[C@@H]1O[C@H]1c1ccncc1, C8H8N2O2

20
NC(=O)[C@@H]1O[C@H]1c1ccncc1
N 1.448 -3.344 -0.299
C 0.355 -2.801 -0.883
O -0.601 -3.428 -1.293
C 0.371 -1.302 -0.948
O 1.584 -0.649 -0.572
C 0.454 -0.512 0.292
C -0.162 0.832 0.381
C -1.034 1.136 1.420
C -1.618 2.396 1.455
N -1.386 3.348 0.549
C -0.538 3.044 -0.439
C 0.093 1.815 -0.569
H 1.527 -4.344 -0.279
H 2.257 -2.770 -0.144
H -0.154 -0.879 -1.795
H 0.538 -1.063 1.223
H -1.259 0.410 2.189
H -2.303 2.656 2.252
H -0.354 3.828 -1.161
H 0.782 1.628 -1.380

Rotational constants (GHz): 2.721, 0.455, 0.437

## C1CCC(CCCC2CCC2)C1, C12H22

34
C1CCC(CCCC2CCC2)C1
C 1.264 -3.662 -1.357
C -0.076 -4.051 -2.032
C -1.087 -2.995 -1.569
C -0.239 -1.760 -1.269
C -0.966 -0.688 -0.476
C -0.125 0.549 -0.191
C -0.905 1.641 0.529
C -0.060 2.856 0.839
C 1.069 2.730 1.889
C 0.727 4.159 2.362
C -0.658 3.993 1.699
C 0.972 -2.377 -0.566
H 1.645 -4.454 -0.714
H 2.026 -3.474 -2.113
H 0.027 -4.019 -3.117
H -0.390 -5.061 -1.774
H -1.573 -3.315 -0.643
H -1.871 -2.805 -2.302
H 0.097 -1.331 -2.221
H -1.867 -0.388 -1.019
H -1.306 -1.120 0.472
H 0.745 0.273 0.411
H 0.265 0.948 -1.133
H -1.766 1.935 -0.078
H -1.307 1.242 1.467
H 0.349 3.275 -0.084
H 2.081 2.531 1.540
H 0.801 1.990 2.645
H 0.761 4.367 3.429
H 1.327 4.900 1.837
H -1.386 3.592 2.406
H -1.092 4.849 1.188
H 1.831 -1.711 -0.517
H 0.685 -2.620 0.462

Rotational constants (GHz): 2.979, 0.289, 0.271

## CCO[C@@](C)(C[C@@H]1C[C@@]1(NC)[Si](C)(C)C)C(=O)Oc1ccccc1, C19H31NO3Si

55
CCO[C@@](C)(C[C@@H]1C[C@@]1(NC)[Si](C)(C)C)C(=O)Oc1ccccc1
C 2.122 1.937 3.902
C 1.598 0.565 3.550
O 1.766 0.404 2.152
C 1.493 -0.886 1.629
C 2.575 -1.891 2.027
C 0.104 -1.401 2.020
C -0.981 -0.448 1.590
C -2.430 -0.728 1.830
C -1.896 -0.783 0.411
N -1.770 -2.144 -0.072
C -2.995 -2.680 -0.642
Si -2.309 0.592 -0.805
C -4.161 0.797 -0.999
C -1.538 0.165 -2.453
C -1.618 2.214 -0.172
C 1.547 -0.763 0.105
O 1.167 -1.634 -0.633
O 2.102 0.393 -0.308
C 2.245 0.615 -1.676
C 1.794 1.838 -2.146
C 1.964 2.153 -3.490
C 2.581 1.248 -4.346
C 3.037 0.030 -3.852
C 2.875 -0.296 -2.510
H 1.584 2.699 3.341
H 3.180 2.013 3.658
H 1.992 2.129 4.966
H 2.146 -0.205 4.100
H 0.541 0.482 3.819
H 2.526 -2.097 3.094
H 3.561 -1.493 1.790
H 2.424 -2.825 1.491
H 0.092 -1.552 3.101
H -0.057 -2.372 1.555
H -0.698 0.594 1.665
H -2.682 -1.690 2.255
H -3.070 0.093 2.125
H -1.008 -2.202 -0.736
H -3.774 -2.678 0.121
H -3.376 -2.123 -1.508
H -2.825 -3.710 -0.951
H -4.631 1.000 -0.035
H -4.628 -0.097 -1.412
H -4.390 1.633 -1.663
H -0.476 -0.065 -2.351
H -1.632 0.997 -3.153
H -2.024 -0.703 -2.902
H -2.061 2.491 0.787
H -1.837 3.018 -0.878
H -0.537 2.165 -0.038
H 1.320 2.526 -1.461
H 1.614 3.104 -3.864
H 2.711 1.491 -5.390
H 3.522 -0.675 -4.513
H 3.221 -1.242 -2.123

Rotational constants (GHz): 0.233, 0.208, 0.148

## C[Si](C)(C)[C@@H](O)C(=O)CC(F)F, C7H14F2O2Si

26
C[Si](C)(C)[C@@H](O)C(=O)CC(F)F
C 0.359 1.363 -1.694
Si 0.777 -0.291 -0.955
C -0.569 -1.542 -1.287
C 2.409 -0.935 -1.573
C 1.045 -0.013 0.934
O 2.198 0.804 1.041
C -0.113 0.632 1.604
O -0.059 1.801 1.944
C -1.351 -0.195 1.873
C -2.601 0.590 1.576
F -3.692 -0.135 1.932
F -2.691 0.810 0.234
H -0.592 1.737 -1.315
H 0.280 1.287 -2.780
H 1.132 2.094 -1.462
H -1.563 -1.148 -1.075
H -0.544 -1.822 -2.342
H -0.426 -2.457 -0.708
H 3.213 -0.252 -1.305
H 2.636 -1.913 -1.146
H 2.393 -1.041 -2.659
H 1.223 -0.986 1.411
H 1.885 1.627 1.444
H -1.350 -0.449 2.933
H -1.361 -1.119 1.298
H -2.640 1.553 2.077

Rotational constants (GHz): 1.188, 0.524, 0.444

## C#Cc1ccn[nH]1, C5H4N2

11
C#Cc1ccn[nH]1
C 0.288 0.524 -2.774
C 0.165 0.300 -1.595
C 0.027 0.048 -0.208
C -0.571 -0.987 0.486
C -0.374 -0.665 1.839
N 0.290 0.479 1.986
N 0.522 0.891 0.734
H 0.390 0.714 -3.814
H -1.068 -1.840 0.062
H -0.687 -1.212 2.711
H 1.019 1.748 0.573

Rotational constants (GHz): 9.562, 1.977, 1.638